Bond strengths, computed (gas phase, 298.15 K, ±2 kJ/mol)

COc1ccc(C2=CC2CC#N)cc1

bond,radicals formed,bond dissociation enthalpy (kJ/mol)
C-O,methyl radical ([CH3]) + N#CCC1C=C1c1ccc([O])cc1,266.5
C-C,COc1ccc(C2=C[CH]2)cc1 + [CH2]C#N,353.8
C-H,COc1ccc(C2=CC2[CH]C#N)cc1 + hydrogen atom ([H]),375.0
C-H,[CH2]Oc1ccc(C2=CC2CC#N)cc1 + hydrogen atom ([H]),410.2
C-H,COc1ccc(C2=C[C]2CC#N)cc1 + hydrogen atom ([H]),414.1
C-O,methoxy radical (C[O]) + N#CCC1C=C1c1cc[c]cc1,430.2
C-H,COc1ccc(C2=[C]C2CC#N)cc1 + hydrogen atom ([H]),458.9
C-H,COc1[c]cc(C2=CC2CC#N)cc1 + hydrogen atom ([H]),472.7
C-H,COc1c[c]c(C2=CC2CC#N)cc1 + hydrogen atom ([H]),474.7
C-C,[CH2]C1C=C1c1ccc(OC)cc1 + [C]#N,496.1
C-C,COc1cc[c]cc1 + N#CCC1[C]=C1,507.7

CS(=O)(=O)C1=CC1

bond,radicals formed,bond dissociation enthalpy (kJ/mol)
C-S,methyl radical ([CH3]) + O=[S](=O)C1=CC1,306.0
C-S,C[S](=O)=O + [C]1=CC1,318.3
C-H,CS(=O)(=O)C1=C[CH]1 + hydrogen atom ([H]),389.5
C-H,[CH2]S(=O)(=O)C1=CC1 + hydrogen atom ([H]),436.8
C-H,CS(=O)(=O)C1=[C]C1 + hydrogen atom ([H]),466.3